**Heats of reaction (computed, gas phase, 298.15 K, machine-learned potential, ±3 kJ/mol)**

reaction	type	reaction enthalpy (kJ/mol)	Gibbs energy of reaction (kJ/mol)
CC(O)(O)c1ccc([N+](=O)[O-])cc1 + ClCl (chlorine) -> CC(O)(O)c1ccc([N+](=O)[O-])c(Cl)c1 + Cl (hydrogen chloride)	chlorination of the aromatic ring	-93.1	-90.6
CC(O)(O)c1ccc([N+](=O)[O-])cc1 + ClCl (chlorine) -> O=[N+]([O-])c1ccc(C(O)(O)CCl)cc1 + Cl (hydrogen chloride)	chlorination of a saturated carbon	-114.5	-111.2
CSCNC(=O)OCSC + OO (hydrogen peroxide) -> CSCOC(=O)NCS(C)=O + O (water)	oxidation of the sulfur atom with hydrogen peroxide	-216.5	-210.1
CSCNC(=O)OCSC + O (water) -> CSCNC(=O)O + CSCO	hydrolysis of the C(=O)-O bond	9.8	1.2